# Isomers (computed, isolated molecules, 298.15 K, machine-learned potential, ±1 kJ/mol)

## C7H12BNO3

isomer: enthalpy above the lowest of these (kJ/mol)
C=C[C@H](N/C=C/B(O)O)[C@H]1CO1: 8
C=C[C@H](N/C=C/B(O)O)[C@@H]1CO1: 5
C=C[C@H](N/C=C\B(O)O)[C@H]1CO1: 0
C=C[C@H](N/C=C\B(O)O)[C@@H]1CO1: 0

## C11H18O3

O=C(O)[C@H]1CCCC[C@@H]2CCCO[C@H]21: 2
O=C(O)[C@H]1CCCC[C@H]2CCCO[C@H]21: 16
O=C(O)[C@H]1CCCC[C@@H]2CCCO[C@@H]21: 0
O=C(O)[C@H]1CCCC[C@H]2CCCO[C@@H]21: 4